Distorted molecules, computed positions (Å), displacements from the relaxed shape (Å), forces (eV/Å, ±0.009) and work on the way back, half of force times distance (eV). Atoms in the order of the SMILES, hydrogens last

# CCc1ccc(Cl)s1

Positions:
C1 -1.68 1.24 0.76
C2 -1.38 0.18 -0.07
C3 0.06 -0.29 -0.13
C4 0.77 -0.18 -1.25
C5 2.06 -0.91 -1.00
C6 2.28 -1.25 0.52
Cl7 3.56 -1.74 1.26
S8 0.60 -0.84 1.37
H9 -1.15 2.22 0.41
H10 -1.30 1.13 2.01
H11 -2.71 1.66 0.87
H12 -2.23 -0.79 0.22
H13 -1.61 0.56 -1.08
H14 0.66 -0.16 -2.48
H15 2.87 -0.78 -1.37

Displacements:
C1 0.03 -0.13 -0.07
C2 0.13 0.02 0.01
C3 0.15 0.02 0.00
C4 0.00 0.14 -0.05
C5 0.00 -0.09 -0.11
C6 0.12 -0.06 0.11
Cl7 0.03 0.11 0.05
S8 -0.10 0.09 0.09
H9 -0.04 0.01 -0.09
H10 0.13 0.00 0.15
H11 0.05 -0.01 0.04
H12 -0.08 -0.13 -0.02
H13 0.20 0.15 0.02
H14 0.19 -0.19 -0.30
H15 -0.01 0.13 0.22

Forces:
C1 0.68 6.60 6.48
C2 -2.33 -5.11 -2.59
C3 -4.56 1.63 0.20
C4 4.69 -3.58 -3.16
C5 -9.11 -0.68 10.50
C6 -7.50 3.15 -6.29
Cl7 3.91 -1.59 2.30
S8 3.70 -1.07 -1.13
H9 -0.39 -1.68 0.70
H10 -1.02 0.12 -3.58
H11 0.52 -1.24 -0.38
H12 2.67 2.40 -1.16
H13 -0.14 -0.87 0.15
H14 -0.88 0.72 3.68
H15 9.75 1.20 -5.69

Work:
C1 0.65
C2 0.22
C3 0.33
C4 0.17
C5 0.55
C6 0.89
Cl7 -0.03
S8 0.28
H9 0.03
H10 0.33
H11 -0.01
H12 0.25
H13 0.08
H14 0.70
H15 0.60

Sum of the work: 5.04 eV. Energy above the relaxed shape: 5.51 eV

# C[C@H]1[C@H]2[C@@H]1[C@H]2[Si](C)(C)C

Positions:
C1 3.42 -0.52 0.15
C2 1.91 -0.27 -0.08
C3 1.40 0.78 -0.91
C4 1.25 -0.74 -1.19
C5 0.09 0.22 -1.18
Si6 -1.38 0.10 0.10
C7 -1.03 1.42 1.45
C8 -2.98 0.59 -0.72
C9 -1.45 -1.59 0.86
H10 3.87 0.12 0.81
H11 3.90 -0.32 -0.83
H12 3.51 -1.43 0.48
H13 1.36 -0.33 0.97
H14 1.96 1.46 -1.48
H15 1.67 -1.19 -2.01
H16 -0.40 0.58 -2.16
H17 -1.87 1.50 2.18
H18 -0.14 1.22 1.98
H19 -0.95 2.42 1.08
H20 -3.85 0.53 -0.09
H21 -3.10 -0.19 -1.52
H22 -2.97 1.55 -1.18
H23 -0.52 -1.77 1.47
H24 -2.32 -1.59 1.58
H25 -1.56 -2.24 0.11

Displacements:
C1 0.03 -0.01 -0.02
C2 0.01 0.00 -0.13
C3 -0.02 0.03 0.01
C4 0.04 -0.04 0.01
C5 0.06 -0.01 -0.01
Si6 -0.05 -0.06 -0.03
C7 0.00 -0.01 -0.02
C8 -0.04 0.03 0.03
C9 -0.01 -0.04 -0.01
H10 0.03 -0.08 -0.05
H11 0.03 0.08 -0.03
H12 -0.08 0.08 -0.05
H13 0.00 0.05 -0.02
H14 -0.04 0.02 0.03
H15 0.06 0.07 0.02
H16 -0.07 0.10 0.01
H17 -0.01 0.05 0.00
H18 -0.02 0.00 -0.04
H19 -0.01 -0.01 0.04
H20 -0.07 0.00 -0.03
H21 0.03 -0.03 0.02
H22 -0.07 -0.01 0.02
H23 0.01 0.05 0.06
H24 -0.04 0.02 0.01
H25 0.04 0.05 0.02

Forces:
C1 -2.29 3.56 -4.12
C2 2.15 0.08 7.83
C3 0.30 0.58 -0.60
C4 -2.26 0.47 -1.77
C5 -3.87 0.53 -1.16
Si6 1.41 1.65 0.86
C7 -1.65 -0.62 -0.02
C8 0.18 -1.84 -0.79
C9 0.04 3.00 4.14
H10 0.58 1.69 1.66
H11 0.16 -0.58 0.33
H12 0.82 -4.77 1.28
H13 0.88 -0.21 -1.86
H14 0.47 0.49 -0.72
H15 0.89 -1.01 -1.90
H16 1.17 -0.92 1.17
H17 0.48 -0.38 -0.33
H18 0.86 -0.26 0.59
H19 0.20 0.57 -0.65
H20 -0.15 -0.12 0.37
H21 -0.24 0.69 0.34
H22 0.20 0.78 -0.42
H23 -0.82 -0.03 -0.74
H24 0.94 -0.32 -0.93
H25 -0.45 -3.01 -2.57

Work:
C1 0.01
C2 0.50
C3 0.00
C4 0.06
C5 0.11
Si6 0.10
C7 0.00
C8 0.04
C9 0.08
H10 0.10
H11 0.03
H12 0.26
H13 -0.01
H14 0.02
H15 0.03
H16 0.08
H17 0.01
H18 0.02
H19 0.02
H20 0.00
H21 0.01
H22 0.02
H23 0.03
H24 0.03
H25 0.11

Sum of the work: 1.63 eV. Energy above the relaxed shape: 1.63 eV

# CC#CC(=C=O)CCOC

Positions:
C1 0.43 3.80 0.64
C2 0.52 2.48 -0.02
C3 0.57 1.40 -0.62
C4 0.43 0.26 -1.23
C5 1.73 -0.03 -1.99
O6 2.78 -0.64 -2.26
C7 -0.56 -0.53 -1.34
C8 -1.03 -1.23 -0.10
O9 -0.06 -2.17 0.30
C10 -0.17 -2.95 1.45
H11 -0.06 3.61 1.74
H12 1.44 4.18 0.86
H13 -0.09 4.43 0.17
H14 -0.52 -1.48 -2.14
H15 -1.52 -0.06 -1.66
H16 -1.04 -0.52 0.79
H17 -2.08 -1.80 -0.18
H18 -1.06 -3.24 1.50
H19 0.61 -3.47 1.63
H20 -0.18 -2.06 2.44

Displacements:
C1 -0.02 0.01 -0.06
C2 0.02 -0.04 0.00
C3 0.01 -0.07 0.00
C4 -0.12 0.03 0.08
C5 0.05 0.19 -0.17
O6 0.12 -0.02 0.04
C7 0.14 0.10 0.03
C8 -0.01 0.04 -0.06
O9 -0.04 0.06 0.07
C10 0.02 -0.14 -0.06
H11 -0.03 -0.06 0.07
H12 -0.02 0.02 0.00
H13 0.01 -0.11 0.04
H14 0.05 -0.07 -0.02
H15 0.01 -0.06 0.02
H16 0.00 -0.01 0.04
H17 -0.08 -0.04 -0.10
H18 0.09 0.08 -0.08
H19 0.00 0.06 -0.01
H20 -0.05 -0.01 0.15

Forces:
C1 3.62 -6.03 6.57
C2 0.01 -1.34 -0.98
C3 -0.55 7.15 4.00
C4 13.61 1.36 -4.09
C5 1.27 -3.65 0.79
O6 -5.19 3.61 1.23
C7 -10.87 -9.38 -3.72
C8 -1.21 -1.41 3.50
O9 1.92 -0.86 -1.74
C10 0.94 11.36 1.21
H11 1.07 0.58 -2.66
H12 -0.42 -0.04 -0.20
H13 -4.08 4.94 -3.74
H14 0.61 2.63 1.82
H15 0.41 0.22 -0.10
H16 -0.70 -0.28 -0.95
H17 1.93 1.55 -0.17
H18 -7.64 -3.96 0.72
H19 5.12 -4.08 0.68
H20 0.14 -2.37 -2.16

Work:
C1 0.26
C2 -0.03
C3 0.25
C4 0.96
C5 0.38
O6 0.32
C7 1.29
C8 0.13
O9 0.13
C10 0.82
H11 0.13
H12 0.00
H13 0.37
H14 0.10
H15 0.01
H16 0.02
H17 0.10
H18 0.53
H19 0.13
H20 0.15

Sum of the work: 6.03 eV. Energy above the relaxed shape: 6.07 eV

# N#C[C@](O)(S)CCC(=O)O

Positions:
N1 -1.37 -2.59 -1.25
C2 -1.33 -1.47 -1.10
C3 -1.21 -0.08 -0.78
O4 -1.67 0.08 0.58
S5 -2.13 0.94 -1.94
C6 0.42 0.36 -0.96
C7 1.18 -0.26 0.15
C8 1.26 0.42 1.33
O9 0.60 1.39 1.67
O10 2.10 -0.11 2.22
H11 -1.15 0.90 0.94
H12 -3.37 0.38 -1.70
H13 0.60 -0.02 -1.92
H14 0.35 1.43 -0.84
H15 0.92 -1.36 0.32
H16 2.25 -0.31 -0.17
H17 2.09 0.43 3.10

Displacements:
N1 0.03 0.03 0.06
C2 -0.01 0.03 -0.05
C3 -0.07 -0.01 -0.06
O4 -0.07 -0.01 -0.01
S5 -0.04 0.00 -0.01
C6 0.09 0.04 -0.06
C7 -0.07 0.05 0.02
C8 -0.01 -0.01 -0.11
O9 0.01 0.00 -0.05
O10 -0.06 -0.02 -0.07
H11 0.02 0.03 -0.02
H12 -0.10 0.01 -0.05
H13 -0.03 -0.04 -0.01
H14 -0.05 0.02 0.00
H15 -0.06 -0.01 -0.01
H16 -0.03 0.03 0.07
H17 -0.02 0.00 0.00

Forces:
N1 -0.11 -3.27 -0.62
C2 0.07 2.15 0.55
C3 1.43 1.65 1.40
O4 1.85 1.86 -0.30
S5 -0.80 -0.08 -0.17
C6 -4.28 -0.24 1.55
C7 1.69 -4.37 -4.74
C8 -1.17 3.19 6.17
O9 0.07 0.05 -0.71
O10 0.85 0.64 2.01
H11 -1.31 -2.03 -0.76
H12 0.85 0.30 -0.10
H13 0.92 -0.05 -1.11
H14 0.44 0.18 -0.49
H15 0.24 1.49 -0.08
H16 -0.43 -0.26 -0.04
H17 -0.30 -1.21 -2.55

Work:
N1 0.07
C2 -0.02
C3 0.10
O4 0.07
S5 -0.02
C6 0.24
C7 0.22
C8 0.35
O9 -0.02
O10 0.10
H11 0.04
H12 0.04
H13 0.01
H14 0.01
H15 0.01
H16 0.00
H17 0.00

Sum of the work: 1.20 eV. Energy above the relaxed shape: 1.22 eV